**Computed tautomers (isolated molecules, 298.15 K, ±0.7 kJ/mol)**

| tautomer A | tautomer B | ΔH (A to B) (kJ/mol) | ΔG (A to B) (kJ/mol) | B at equilibrium (%) |
| --- | --- | --- | --- | --- |
| O=CS | OC=S | 13 | 15 | <1 |